# Heats of reaction (calculated, gas phase, 298.15 K, ±0.02 eV)

{"reaction": "O=C(O)C(O)Cl + methane (C) -> acetic acid (CC(=O)O) + OCCl", "heat_of_reaction_ev": 0.074, "gibbs_energy_of_reaction_ev": -0.047}
{"reaction": "O=C(O)C(O)Cl + chlorine (ClCl) -> O=C(O)C(O)(Cl)Cl + hydrogen chloride (Cl)", "heat_of_reaction_ev": -1.021, "gibbs_energy_of_reaction_ev": -0.993}
{"reaction": "O=C(O)C(O)Cl + water (O) -> O=C(O)C(O)O + hydrogen chloride (Cl)", "heat_of_reaction_ev": 0.031, "gibbs_energy_of_reaction_ev": 0.044}
{"reaction": "O=C(O)C(O)Cl + methane (C) -> CC(O)Cl + formic acid (O=CO)", "heat_of_reaction_ev": 0.155, "gibbs_energy_of_reaction_ev": 0.069}
{"reaction": "O=C(O)C(O)Cl -> OCCl + carbon dioxide (O=C=O)", "heat_of_reaction_ev": -0.320, "gibbs_energy_of_reaction_ev": -0.788}
{"reaction": "O=C(O)C(O)Cl + methanol (CO) -> COC(=O)C(O)Cl + water (O)", "heat_of_reaction_ev": -0.254, "gibbs_energy_of_reaction_ev": -0.206}
{"reaction": "O=C(O)C(O)Cl + methylamine (CN) -> CNC(=O)C(O)Cl + water (O)", "heat_of_reaction_ev": -0.461, "gibbs_energy_of_reaction_ev": -0.436}
{"reaction": "O=C(O)C(O)Cl -> O=C(O)C(=O)Cl + hydrogen ([H][H])", "heat_of_reaction_ev": 0.848, "gibbs_energy_of_reaction_ev": 0.470}
{"reaction": "O=[N+]([O-])C(O)Cl -> O=C(Cl)[N+](=O)[O-] + hydrogen ([H][H])", "heat_of_reaction_ev": 1.012, "gibbs_energy_of_reaction_ev": 0.627}
{"reaction": "O=[N+]([O-])C(O)Cl + chlorine (ClCl) -> O=[N+]([O-])C(O)(Cl)Cl + hydrogen chloride (Cl)", "heat_of_reaction_ev": -0.950, "gibbs_energy_of_reaction_ev": -0.919}
{"reaction": "O=[N+]([O-])C(O)Cl + 3 hydrogen ([H][H]) -> NC(O)Cl + 2 water (O)", "heat_of_reaction_ev": -4.931, "gibbs_energy_of_reaction_ev": -4.791}
{"reaction": "O=[N+]([O-])C(O)Cl + water (O) -> O=[N+]([O-])C(O)O + hydrogen chloride (Cl)", "heat_of_reaction_ev": -0.169, "gibbs_energy_of_reaction_ev": -0.151}
{"reaction": "OB(O)C(O)Cl + chlorine (ClCl) -> OB(O)C(O)(Cl)Cl + hydrogen chloride (Cl)", "heat_of_reaction_ev": -1.247, "gibbs_energy_of_reaction_ev": -1.213}
{"reaction": "OB(O)C(O)Cl + water (O) -> OB(O)C(O)O + hydrogen chloride (Cl)", "heat_of_reaction_ev": 0.136, "gibbs_energy_of_reaction_ev": 0.157}
{"reaction": "OB(O)C(O)Cl -> O=C(Cl)B(O)O + hydrogen ([H][H])", "heat_of_reaction_ev": 0.523, "gibbs_energy_of_reaction_ev": 0.147}
{"reaction": "OC(Cl)C(F)(F)F -> O=C(Cl)C(F)(F)F + hydrogen ([H][H])", "heat_of_reaction_ev": 0.870, "gibbs_energy_of_reaction_ev": 0.480}
{"reaction": "OC(Cl)C(F)(F)F + chlorine (ClCl) -> OC(Cl)(Cl)C(F)(F)F + hydrogen chloride (Cl)", "heat_of_reaction_ev": -1.055, "gibbs_energy_of_reaction_ev": -1.021}
{"reaction": "OC(Cl)C(F)(F)F + water (O) -> OC(O)C(F)(F)F + hydrogen chloride (Cl)", "heat_of_reaction_ev": -0.085, "gibbs_energy_of_reaction_ev": -0.064}
{"reaction": "OC(Cl)C(F)(F)F + methane (C) -> CC(F)(F)F + OCCl", "heat_of_reaction_ev": -0.092, "gibbs_energy_of_reaction_ev": -0.163}
{"reaction": "OC(Cl)C(F)(F)F + methane (C) -> CC(O)Cl + fluoroform (FC(F)F)", "heat_of_reaction_ev": 0.026, "gibbs_energy_of_reaction_ev": -0.049}